**Bonds broken and formed (computed, isolated molecules, 298.15 K, bond dissociation enthalpies in kcal/mol, machine-learned potential, ±0.5 kcal/mol)**

C=CCOC(C=C)C1CCC1 + C -> C=CC(OC)C1CCC1 + C=CC
Broken: O-C in C=CCOC(C=C)C1CCC1 71.5, C-H in C 104.7
Formed: O-C in C=CC(OC)C1CCC1 84.2, C-H in C=CC 87.4
ΔH = 176.2 - 171.6 = 4.6 kcal/mol